Enthalpies of isomers of C6H7F6NO, computed (isolated molecules, 298.15 K, machine-learned potential, ±1 kJ/mol):

isomer	relative enthalpy (kJ/mol)
CO/C(CC(F)(F)F)=N/CC(F)(F)F	0.0
CO/C(CC(F)(F)F)=N\CC(F)(F)F	18.5